## Tautomers, calculated (isolated molecules, 298.15 K, machine-learned potential, ±2 kJ/mol)

tautomer A: tautomer B, ΔH (A to B) (kJ/mol), ΔG (A to B) (kJ/mol)
- O=CCNc1cccc(O)c1: O=CCN=C1C=CCC(=O)C1, 79, 77
- O=CCNc1cccc(O)c1: O=CC=NC1=CC(=O)CCC1, 67, 65
- O=CCNc1cccc(O)c1: O=CCNC1=CC(=O)CC=C1, 48, 45
- O=CCNc1cccc(O)c1: O=CC=NC1=CCCC(O)=C1, 113, 112
- CC(C)c1cccc(C(=O)CS(C)(=O)=O)c1: CC(C)c1cccc(C(O)=CS(C)(=O)=O)c1, 18, 19
- CC(=O)NC1CCCC(C2CC2)C1: C=C(O)NC1CCCC(C2CC2)C1, 110, 115
- CC(=O)NC1CCCC(C2CC2)C1: CC(O)=NC1CCCC(C2CC2)C1, 54, 56
- CCc1cc(SC)nc(Cc2ccccc2)n1: CC=C1C=C(SC)N=C(Cc2ccccc2)N1, 79, 76
- CCc1cc(SC)nc(Cc2ccccc2)n1: CCC1=CC(SC)=NC(=Cc2ccccc2)N1, 72, 71
- CCc1cc(SC)nc(Cc2ccccc2)n1: CC=C1C=C(SC)NC(Cc2ccccc2)=N1, 88, 86
- CCc1cc(SC)nc(Cc2ccccc2)n1: CCC1=NC(=Cc2ccccc2)NC(SC)=C1, 98, 97
- CNC(=O)NOc1ccccc1: CN=C(O)NOc1ccccc1, 77, 77
- CNC(=O)NOc1ccccc1: CNC(O)=NOc1ccccc1, 37, 39
- Nc1ncc(Cc2ccccc2)cn1: N=c1ncc(Cc2ccccc2)c[nH]1, 70, 69
- CC(=O)NC=CC[SiH3]: C=C(O)NC=CC[SiH3], 100, 101
- CC(=O)NC=CC[SiH3]: C=C(O)N=CCC[SiH3], 95, 97
- CC(=O)NC=CC[SiH3]: CC(=O)N=CCC[SiH3], 33, 32
- CC(=O)NC=CC[SiH3]: CC(O)=NC=CC[SiH3], 46, 47
- CC#CC(O)CC(=O)CS(C)=O: CC#CC(O)C=C(O)CS(C)=O, 37, 37
- CC#CC(O)CC(=O)CS(C)=O: CC#CC(O)CC(O)=CS(C)=O, 26, 23
- C#CN1CC(C(=O)O)CC1=O: C#CN1CC(C(=O)O)C=C1O, 94, 94
- C#CN1CC(C(=O)O)CC1=O: C#CN1CC(=C(O)O)C=C1O, 186, 183
- C#CN1CC(C(=O)O)CC1=O: C#CN1CC(=C(O)O)CC1=O, 99, 96
- NC(=O)c1cscc1C(N)=O: N=C(O)c1cscc1C(=N)O, 108, 110
- NC(=O)c1cscc1C(N)=O: N=C(O)c1cscc1C(N)=O, 50, 51
- COC(=O)CC(C)(C)[N+](=O)[O-]: COC(O)=CC(C)(C)[N+](=O)[O-], 98, 100
- NCc1ccc(O)[nH]1: NCC1=CCC(=O)N1, -39, -37
- NCc1ccc(O)[nH]1: NCC1=CCC(O)=N1, 11, 13